## Calculated geometry (isolated molecules, Å, at the energy minimum)

### NC[C@@H]1CC[C@@H](C(N)=O)C1, C7H14N2O

Rotational constants (GHz): 2.128, 0.849, 0.725

24
C7H14N2O
N -1.8933 -0.5919 2.3340
C -0.4317 -0.5436 2.2828
C 0.0486 -0.4858 0.8482
C 1.5663 -0.4014 0.7049
C 1.7907 0.0615 -0.7432
C 0.4880 0.7744 -1.1717
C -0.2192 0.0278 -2.2862
N -0.9435 0.8088 -3.1352
O -0.1807 -1.1829 -2.4062
C -0.4148 0.7507 0.0838
H -2.2227 -1.4439 1.8976
H -2.2126 -0.6190 3.2929
H -0.1088 0.3639 2.7993
H 0.0493 -1.3903 2.7882
H -0.3017 -1.3744 0.3123
H 1.9452 0.3453 1.4086
H 2.0671 -1.3437 0.9226
H 1.9530 -0.7973 -1.3911
H 2.6517 0.7211 -0.8323
H 0.6727 1.7990 -1.4960
H -1.0613 1.7883 -2.9657
H -1.5497 0.3528 -3.7923
H -0.2147 1.6365 0.6928
H -1.4780 0.7441 -0.1484

### NC[C@@H]1CC[C@H](C(N)=O)C1, C7H14N2O

Rotational constants (GHz): 2.106, 1.035, 0.845

24
C7H14N2O
N -1.5193 -1.5719 0.6804
C -1.2135 -0.5596 1.7028
C -0.2662 0.5055 1.1682
C -0.7762 1.2552 -0.0704
C 0.5016 1.7448 -0.7452
C 1.4600 0.5441 -0.6188
C 1.2807 -0.3724 -1.8209
N 0.4568 -1.4399 -1.6793
O 1.8482 -0.1248 -2.8728
C 1.1209 -0.0511 0.7606
H -1.8269 -2.4279 1.1210
H -2.2908 -1.2607 0.1045
H -2.1176 -0.0837 2.0948
H -0.7326 -1.0691 2.5387
H -0.1263 1.2371 1.9678
H -1.2975 0.5726 -0.7451
H -1.4639 2.0612 0.1843
H 0.3690 2.0603 -1.7783
H 0.9126 2.5870 -0.1849
H 2.4953 0.8725 -0.6801
H 0.2962 -1.9904 -2.5035
H -0.1080 -1.6011 -0.8545
H 1.1232 -1.1402 0.7445
H 1.8739 0.2528 1.4863